Geometry and vibrations, computed (gas phase, Å, at the energy minimum)

CCOc1cn[nH]c1, C5H8N2O:

16
C5H8N2O
C 0.672 2.669 0.406
C 0.305 1.357 -0.240
O 0.133 0.396 0.791
C -0.186 -0.842 0.346
C -0.387 -1.958 1.180
N -0.688 -3.040 0.468
N -0.679 -2.624 -0.802
C -0.382 -1.303 -0.939
H 1.597 2.569 0.969
H -0.115 2.991 1.084
H 0.809 3.434 -0.357
H -0.625 1.444 -0.811
H 1.092 1.018 -0.920
H -0.323 -2.007 2.253
H -0.886 -3.279 -1.530
H -0.338 -0.824 -1.899

Harmonic vibrations (cm^-1): 75, 101, 163, 247, 336, 358, 447, 449, 636, 693, 727, 746, 834, 851, 925, 938, 1021, 1062, 1112, 1150, 1161, 1191, 1257, 1308, 1334, 1394, 1408, 1422, 1450, 1493, 1511, 1514, 1532, 1633, 3002, 3041, 3054, 3135, 3140, 3267, 3283, 3701
Zero-point energy: 347.5 kJ/mol
Entropy at 298.15 K (vibrations below 60 cm^-1 counted as 60): 360.6 J/(mol K)
Rotational constants (GHz): 7.411, 1.139, 0.999

CC(C)(C)N1CNC[C@@H](NS(=O)(=O)[C@@H]2CCC[C@H](C=O)C2)C1, C15H29N3O3S:

51
C15H29N3O3S
C 2.148 -2.215 -2.613
C 2.292 -0.826 -3.235
C 3.777 -0.517 -3.449
C 1.572 -0.853 -4.584
N 1.622 0.167 -2.360
C 1.680 1.554 -2.834
N 0.746 2.419 -2.143
C 0.944 2.372 -0.700
C 1.011 0.947 -0.162
N -0.307 0.307 -0.303
S -0.714 -0.906 0.725
O 0.418 -1.269 1.527
O -1.396 -1.893 -0.056
C -1.913 -0.149 1.804
C -1.334 1.049 2.548
C -2.384 1.644 3.483
C -2.918 0.601 4.457
C -3.476 -0.599 3.707
C -4.004 -1.669 4.627
O -4.026 -1.588 5.830
C -2.429 -1.213 2.771
C 2.045 0.157 -0.962
H 2.432 -2.967 -3.348
H 1.116 -2.397 -2.313
H 2.792 -2.351 -1.746
H 4.310 -0.472 -2.500
H 4.237 -1.300 -4.052
H 3.918 0.430 -3.970
H 1.704 0.067 -5.150
H 0.506 -1.024 -4.436
H 1.972 -1.664 -5.191
H 2.683 1.979 -2.681
H 1.454 1.587 -3.895
H -0.199 2.129 -2.363
H 1.891 2.869 -0.474
H 0.146 2.931 -0.213
H 1.281 0.947 0.893
H -0.425 -0.037 -1.253
H -2.716 0.171 1.135
H -0.991 1.799 1.835
H -0.469 0.716 3.127
H -3.210 2.045 2.888
H -1.953 2.483 4.029
H -3.686 1.026 5.102
H -2.114 0.259 5.113
H -4.329 -0.286 3.090
H -4.382 -2.577 4.119
H -2.849 -2.051 2.214
H -1.590 -1.591 3.360
H 3.037 0.614 -0.824
H 2.078 -0.857 -0.576

Harmonic vibrations (cm^-1): 18, 22, 25, 34, 61, 72, 107, 114, 136, 149, 172, 188, 232, 233, 238, 246, 259, 268, 282, 290, 309, 322, 336, 342, 366, 393, 408, 421, 430, 442, 466, 478, 485, 500, 516, 548, 551, 599, 668, 688, 698, 774, 792, 803, 821, 862, 871, 876, 892, 896, 923, 930, 936, 944, 947, 959, 969, 975, 999, 1000, 1025, 1046, 1053, 1060, 1065, 1091, 1094, 1114, 1125, 1147, 1149, 1170, 1181, 1188, 1196, 1211, 1230, 1250, 1257, 1263, 1283, 1289, 1298, 1300, 1308, 1323, 1335, 1337, 1340, 1358, 1367, 1373, 1374, 1384, 1390, 1395, 1400, 1405, 1408, 1418, 1426, 1431, 1450, 1479, 1486, 1489, 1490, 1494, 1495, 1499, 1500, 1506, 1511, 1513, 1513, 1519, 1533, 1778, 2912, 2946, 2959, 2986, 3023, 3033, 3034, 3037, 3038, 3038, 3043, 3044, 3054, 3086, 3094, 3098, 3100, 3101, 3102, 3109, 3111, 3115, 3121, 3122, 3124, 3147, 3147, 3476, 3515
Zero-point energy: 1179.0 kJ/mol
Entropy at 298.15 K (vibrations below 60 cm^-1 counted as 60): 652.5 J/(mol K)
Rotational constants (GHz): 0.664, 0.117, 0.107

CC(C)(C)N1CNC[C@@H](NS(=O)(=O)[C@H]2CCC[C@H](C=O)C2)C1, C15H29N3O3S:

51
C15H29N3O3S
C 1.835 2.712 3.620
C 2.281 2.209 2.244
C 3.386 3.115 1.704
C 2.856 0.800 2.372
N 1.169 2.178 1.269
C 0.756 3.497 0.756
N -0.527 3.442 0.076
C -0.733 2.165 -0.586
C -0.703 0.979 0.404
N 0.037 -0.121 -0.227
S -0.114 -1.648 0.355
O -0.898 -1.627 1.553
O 1.197 -2.223 0.348
C -1.076 -2.481 -0.889
C -2.452 -1.847 -1.066
C -3.264 -2.650 -2.079
C -2.540 -2.760 -3.418
C -1.132 -3.322 -3.257
C -1.123 -4.798 -2.935
O -2.093 -5.516 -2.952
C -0.318 -2.554 -2.210
C -0.014 1.441 1.686
H 2.687 2.752 4.299
H 1.411 3.715 3.561
H 1.090 2.049 4.060
H 4.266 3.024 2.339
H 3.093 4.164 1.693
H 3.660 2.817 0.692
H 2.135 0.085 2.765
H 3.709 0.812 3.051
H 3.193 0.441 1.399
H 0.670 4.247 1.552
H 1.513 3.838 0.050
H -1.275 3.610 0.733
H -1.674 2.191 -1.133
H 0.064 2.034 -1.318
H -1.707 0.620 0.626
H 1.021 0.106 -0.321
H -1.189 -3.483 -0.459
H -2.320 -0.823 -1.428
H -2.965 -1.802 -0.106
H -3.451 -3.650 -1.686
H -4.236 -2.178 -2.225
H -3.109 -3.390 -4.099
H -2.464 -1.767 -3.870
H -0.591 -3.247 -4.208
H -0.127 -5.210 -2.685
H -0.143 -1.537 -2.568
H 0.655 -3.021 -2.057
H -0.704 2.044 2.296
H 0.257 0.573 2.278

Harmonic vibrations (cm^-1): 18, 25, 32, 44, 58, 68, 98, 114, 150, 151, 159, 206, 209, 234, 240, 258, 273, 277, 288, 294, 317, 324, 328, 340, 346, 372, 385, 429, 438, 461, 465, 473, 488, 510, 534, 539, 585, 592, 620, 676, 682, 772, 775, 794, 807, 854, 861, 864, 881, 894, 918, 922, 928, 943, 948, 958, 983, 988, 1005, 1014, 1038, 1040, 1045, 1049, 1062, 1076, 1080, 1124, 1141, 1142, 1159, 1165, 1168, 1174, 1196, 1216, 1240, 1242, 1244, 1263, 1278, 1284, 1293, 1300, 1312, 1322, 1329, 1334, 1352, 1359, 1364, 1374, 1377, 1383, 1389, 1390, 1400, 1400, 1406, 1423, 1424, 1432, 1450, 1482, 1484, 1489, 1490, 1493, 1496, 1503, 1505, 1508, 1512, 1512, 1520, 1526, 1528, 1779, 2907, 2953, 2981, 3006, 3021, 3031, 3033, 3036, 3037, 3041, 3050, 3050, 3053, 3074, 3091, 3094, 3100, 3101, 3105, 3108, 3111, 3112, 3114, 3119, 3121, 3123, 3151, 3516, 3546
Zero-point energy: 1178.7 kJ/mol
Entropy at 298.15 K (vibrations below 60 cm^-1 counted as 60): 652.9 J/(mol K)
Rotational constants (GHz): 0.608, 0.127, 0.117